Calculated positions (bohr) and forces (hartree/bohr, ±0.00018), one bond to hydrogen stretched or pressed. Atoms in the order of the SMILES, hydrogens last

molecule                                          bond     relaxed length (bohr)  length (bohr)  force on H, away from its neighbour (hartree/bohr)  energy above the relaxed shape (hartree)
C[S@](=O)[C@H]1CCC=C[C@H]1c1ccc([N+](=O)[O-])cc1  C7–H27   2.048                  1.884          0.0752                                              0.0057
OB(O)[C@@H]1C=C[C@@H](c2cccs2)C=C1                C10–H22  2.039                  1.876          0.0765                                              0.0057

**C[S@](=O)[C@H]1CCC=C[C@H]1c1ccc([N+](=O)[O-])cc1**

33
positions, forces
C -1.475 4.511 0.231 0.0000 -0.0003 -0.0001
S 1.588 3.418 1.215 -0.0002 0.0004 0.0000
O 3.245 5.685 1.116 -0.0001 -0.0002 0.0001
C 2.335 1.529 -1.628 0.0001 -0.0003 -0.0004
C 5.141 1.872 -2.198 0.0001 0.0003 0.0002
C 6.813 0.889 -0.065 -0.0017 0.0006 -0.0008
C 5.897 -1.588 0.950 -0.0442 0.0364 -0.0435
C 3.636 -2.566 0.416 -0.0014 0.0011 -0.0013
C 1.722 -1.297 -1.267 0.0001 0.0002 -0.0001
C -0.967 -1.721 -0.405 0.0004 -0.0003 -0.0002
C -1.583 -1.905 2.153 -0.0003 0.0003 0.0002
C -4.083 -2.148 2.919 -0.0001 -0.0002 -0.0004
C -5.952 -2.222 1.087 -0.0003 0.0001 0.0005
N -8.599 -2.479 1.881 0.0005 0.0001 -0.0007
O -9.029 -2.596 4.145 -0.0002 -0.0001 0.0003
O -10.207 -2.556 0.224 -0.0001 0.0000 0.0002
C -5.409 -2.076 -1.472 0.0006 -0.0002 -0.0001
C -2.901 -1.830 -2.196 -0.0004 0.0002 -0.0002
H -2.160 5.731 1.735 0.0000 0.0001 0.0001
H -2.759 2.930 -0.049 0.0000 0.0001 0.0001
H -1.228 5.596 -1.499 0.0000 0.0000 -0.0001
H 1.198 2.304 -3.167 0.0002 -0.0001 0.0003
H 5.537 0.824 -3.933 0.0000 0.0000 -0.0001
H 5.531 3.860 -2.545 0.0000 0.0000 -0.0001
H 6.888 2.282 1.459 0.0001 0.0000 0.0000
H 8.747 0.680 -0.746 0.0005 -0.0001 0.0000
H 7.053 -2.543 2.090 0.0463 -0.0381 0.0454
H 3.109 -4.388 1.188 0.0002 0.0000 0.0001
H 1.870 -2.135 -3.156 0.0000 0.0000 0.0001
H -0.103 -1.826 3.558 0.0001 -0.0001 0.0000
H -4.595 -2.278 4.887 0.0001 0.0000 0.0001
H -6.922 -2.163 -2.835 -0.0002 0.0000 -0.0001
H -2.437 -1.714 -4.186 -0.0001 0.0000 0.0003

**OB(O)[C@@H]1C=C[C@@H](c2cccs2)C=C1**

25
positions, forces
O -7.160 -1.559 4.871 -0.0003 0.0001 0.0001
B -4.670 -1.861 4.300 0.0003 0.0004 -0.0003
O -3.687 -4.183 4.762 0.0002 -0.0001 -0.0001
C -3.008 0.346 3.062 -0.0006 -0.0003 -0.0001
C -3.568 0.368 0.276 0.0000 0.0001 0.0002
C -1.900 -0.279 -1.498 0.0001 -0.0002 0.0000
C 0.797 -1.002 -0.954 0.0002 0.0006 0.0001
C 2.610 0.504 -2.555 -0.0004 -0.0010 0.0005
C 4.414 -0.378 -4.180 -0.0007 0.0005 0.0004
C 5.829 1.587 -5.348 -0.0541 0.0113 0.0483
C 5.066 3.927 -4.580 -0.0011 0.0001 0.0010
S 2.637 3.755 -2.447 0.0000 0.0007 0.0001
C 1.424 -0.707 1.808 0.0005 -0.0001 -0.0006
C -0.251 -0.033 3.567 -0.0002 0.0002 0.0006
H -7.766 0.111 4.540 0.0000 -0.0002 0.0001
H -1.932 -4.260 4.308 -0.0002 -0.0001 0.0001
H -3.620 2.147 3.884 0.0002 -0.0001 0.0000
H -5.466 0.887 -0.293 0.0001 -0.0001 0.0000
H -2.450 -0.253 -3.468 -0.0001 0.0000 -0.0002
H 1.091 -2.976 -1.508 0.0000 -0.0001 0.0001
H 4.711 -2.369 -4.525 -0.0001 0.0002 0.0001
H 7.213 1.304 -6.583 0.0564 -0.0117 -0.0504
H 5.794 5.739 -5.155 -0.0001 -0.0004 0.0001
H 3.386 -0.987 2.323 -0.0001 0.0000 0.0000
H 0.384 0.199 5.500 0.0000 0.0000 0.0000